Isomers (computed, gas phase, 298.15 K)

C8H17N3 (±0.9 kJ/mol)

isomer,relative enthalpy (kJ/mol)
CN[C@H]1CC[C@@H]2CNCN[C@H]21,9.0
CN[C@H]1CC[C@H]2CNCN[C@@H]21,4.9
CN[C@H]1CC[C@@H]2CNCN[C@@H]21,2.1
CN[C@H]1CC[C@H]2CNCN[C@H]21,0.0

C5H9ClO (±0.7 kJ/mol)

isomer,relative enthalpy (kJ/mol)
CC[C@H]1O[C@@H]1CCl,0.0
CC[C@H]1O[C@H]1CCl,4.6

C12H14F5N3O4 (±1.4 kJ/mol)

isomer,relative enthalpy (kJ/mol)
C#Cc1onnc1[C@](C)(CCN(O)C(F)F)[C@H](O)COC(F)(F)F,0.3
C#Cc1onnc1[C@](C)(CCN(O)C(F)F)[C@@H](O)COC(F)(F)F,0.0

C11H15FN2O (±1 kJ/mol)

isomer,relative enthalpy (kJ/mol)
CC(C)[C@H](O)c1ccc2c(n1)C[C@H](F)N2,0.0
CC(C)[C@H](O)c1ccc2c(n1)C[C@@H](F)N2,0.2

C7H12OSi (±1.7 kJ/mol)

isomer,relative enthalpy (kJ/mol)
CC(=O)CC=C=CC[SiH3],128.6
CC(=O)CCC=C=C[SiH3],110.9
CC(=O)[C@H]1C[C@@H]1/C=C/[SiH3],94.2
C[Si](C)(C)C=C=CC=O,1.4
C[Si](C)(C)C#CCC=O,0.0
[SiH3][C@H]1CCC=C1[C@@H]1CO1,136.3
C[Si](C)(C)CC#CC=O,26.2
C#CC(=O)C[Si](C)(C)C,17.8

C15H21NO2S (±1.2 kJ/mol)

isomer,relative enthalpy (kJ/mol)
O=S(=O)(c1ccncc1)[C@@]12CCCC[C@H]1CCCC2,6.8
O=S(=O)(c1ccncc1)[C@@]12CCCC[C@@H]1CCCC2,0.0

C13H23N7O3S (±1.4 kJ/mol)

isomer,relative enthalpy (kJ/mol)
NC(=O)[C@H]1C[C@H](N)[C@@H](OCN(C/C=C/O)c2nn[nH]n2)CCCS1,4.4
NC(=O)[C@H]1C[C@@H](N)[C@H](OCN(C/C=C\O)c2nn[nH]n2)CCCS1,13.0
NC(=O)[C@H]1C[C@H](N)[C@@H](OCN(C/C=C\O)c2nn[nH]n2)CCCS1,0.0
NC(=O)[C@H]1C[C@H](N)[C@H](OCN(C/C=C\O)c2nn[nH]n2)CCCS1,16.4

C16H27N3O (±1.3 kJ/mol)

isomer,relative enthalpy (kJ/mol)
NNc1ccccc1[C@H](CO)C[C@@H]1CCCCCCN1,1.1
NNc1ccccc1[C@H](CO)C[C@H]1CCCCCCN1,0.0